# Computed isomers (isolated molecules, 298.15 K)

## C11H20N4O (±1.1 kJ/mol)

isomer                                 ΔH relative to the lowest isomer listed (kJ/mol)
CC(C)[C@@H]1CCO[C@@H](NCc2c[nH]nn2)C1  4.8
CC(C)[C@@H]1CCO[C@H](NCc2c[nH]nn2)C1   0.0

## C18H27N3OSi (±1.4 kJ/mol)

isomer                                            ΔH relative to the lowest isomer listed (kJ/mol)
C[Si](C)(C)[C@@H]1CCCN[C@@H](OCc2cc3cccnc3cn2)C1  1.4
C[Si](C)(C)[C@@H]1CCCN[C@H](OCc2cc3cccnc3cn2)C1   0.0

## C14H19N3O3 (±1.3 kJ/mol)

isomer                                    ΔH relative to the lowest isomer listed (kJ/mol)
NC(=O)[C@@H]1CCCC[C@H]1COc1cnccc1/C=N\O   17.0
NC(=O)[C@@H]1CCCC[C@@H]1COc1cnccc1/C=N\O  16.0
NC(=O)[C@@H]1CCCC[C@@H]1COc1cnccc1/C=N/O  9.2
NC(=O)[C@@H]1CCCC[C@H]1COc1cnccc1/C=N/O   0.0

## C9H8ClF3O (±3 kJ/mol)

isomer                          ΔH relative to the lowest isomer listed (kJ/mol)
FC(F)(F)COCc1ccc(Cl)cc1         64.5
FC(F)(F)c1ccc(COCCl)cc1         53.5
FC(F)(F)OC[C@@H](Cl)c1ccccc1    19.4
FC(F)(F)O[C@@H](Cl)Cc1ccccc1    12.8
O[C@@H](CC(F)(F)F)c1ccc(Cl)cc1  6.9
O[C@@H](Cl)Cc1ccc(C(F)(F)F)cc1  0.0

## C11H14OS (±1 kJ/mol)

isomer                         ΔH relative to the lowest isomer listed (kJ/mol)
C/C(=C/c1ccc(C)cc1)[S@@](C)=O  12.4
C/C(=C\c1ccc(C)cc1)[S@@](C)=O  0.0

## C9H18Si (±0.8 kJ/mol)

isomer                           ΔH relative to the lowest isomer listed (kJ/mol)
[SiH3][C@@H]1CC[C@H](C2CCC2)C1   0.2
[SiH3][C@@H]1CC[C@@H](C2CCC2)C1  0.0